**Calculated bond strengths (isolated molecules, 298.15 K, ±0.5 kcal/mol)**

CC(=O)Oc1cscc1OC(C)=O

bond	radicals formed	bond dissociation enthalpy (kcal/mol)
C-H	CC(=O)Oc1[c]scc1OC(C)=O + [H] (hydrogen atom)	118.1
C-O	CC([O])=O + CC(=O)Oc1[c]csc1	101.2
C-H	[CH2]C(=O)Oc1cscc1OC(C)=O + [H] (hydrogen atom)	98.4
C-C	[CH3] (methyl radical) + CC(=O)Oc1cscc1O[C]=O	94.5
C-O	C[C]=O (acetyl radical) + CC(=O)Oc1cscc1[O]	71.7

CC(=O)Oc1cscc1S(C)(=O)=O

bond	radicals formed	bond dissociation enthalpy (kcal/mol)
C-H	CC(=O)Oc1[c]scc1S(C)(=O)=O + [H] (hydrogen atom)	119.9
C-H	CC(=O)Oc1cs[c]c1S(C)(=O)=O + [H] (hydrogen atom)	119.4
C-H	[CH2]S(=O)(=O)c1cscc1OC(C)=O + [H] (hydrogen atom)	104.1
C-O	CC([O])=O + CS(=O)(=O)c1[c]csc1	103.5
C-H	[CH2]C(=O)Oc1cscc1S(C)(=O)=O + [H] (hydrogen atom)	100.0
C-C	[CH3] (methyl radical) + CS(=O)(=O)c1cscc1O[C]=O	97.4
C-S	CC(=O)Oc1[c]csc1 + C[S](=O)=O	87.2
C-O	C[C]=O (acetyl radical) + CS(=O)(=O)c1cscc1[O]	75.0
C-S	CC(=O)Oc1cscc1[S](=O)=O + [CH3] (methyl radical)	73.6

CC(=O)Oc1cscc1[N+](=O)[O-]

bond	radicals formed	bond dissociation enthalpy (kcal/mol)
C-H	CC(=O)Oc1cs[c]c1[N+](=O)[O-] + [H] (hydrogen atom)	120.5
C-H	CC(=O)Oc1[c]scc1[N+](=O)[O-] + [H] (hydrogen atom)	119.4
C-O	CC([O])=O + O=[N+]([O-])c1[c]csc1	101.1
C-H	[CH2]C(=O)Oc1cscc1[N+](=O)[O-] + [H] (hydrogen atom)	99.1
C-C	[CH3] (methyl radical) + O=[C]Oc1cscc1[N+](=O)[O-]	96.9
C-O	C[C]=O (acetyl radical) + [O]c1cscc1[N+](=O)[O-]	77.2
C-N	CC(=O)Oc1[c]csc1 + O=[N+][O-]	73.3

CC(=O)c1ccsc1

bond	radicals formed	bond dissociation enthalpy (kcal/mol)
C-H	CC(=O)c1c[c]sc1 + [H] (hydrogen atom)	117.8
C-H	CC(=O)c1[c]scc1 + [H] (hydrogen atom)	117.5
C-H	CC(=O)c1[c]csc1 + [H] (hydrogen atom)	115.7
C-C	C[C]=O (acetyl radical) + [c]1ccsc1	101.3
C-H	[CH2]C(=O)c1ccsc1 + [H] (hydrogen atom)	96.7
C-C	[CH3] (methyl radical) + O=[C]c1ccsc1	85.4

CC(=O)c1cscc1Br

bond	radicals formed	bond dissociation enthalpy (kcal/mol)
C-H	CC(=O)c1cs[c]c1Br + [H] (hydrogen atom)	119.0
C-H	CC(=O)c1[c]scc1Br + [H] (hydrogen atom)	117.3
C-C	C[C]=O (acetyl radical) + Brc1[c]csc1	99.6
C-H	[CH2]C(=O)c1cscc1Br + [H] (hydrogen atom)	96.0
C-C	[CH3] (methyl radical) + O=[C]c1cscc1Br	84.2
C-Br	CC(=O)c1[c]csc1 + [Br] (bromine atom)	80.4

CC(=O)c1cscc1C(C)=O

bond	radicals formed	bond dissociation enthalpy (kcal/mol)
C-H	CC(=O)c1[c]scc1C(C)=O + [H] (hydrogen atom)	116.8
C-C	C[C]=O (acetyl radical) + CC(=O)c1[c]csc1	96.5
C-H	[CH2]C(=O)c1cscc1C(C)=O + [H] (hydrogen atom)	96.2
C-C	[CH3] (methyl radical) + CC(=O)c1cscc1[C]=O	83.8

CC(=O)c1cscc1C(F)(F)F

bond	radicals formed	bond dissociation enthalpy (kcal/mol)
C-F	CC(=O)c1cscc1[C](F)F + [F] (fluorine atom)	121.0
C-H	CC(=O)c1cs[c]c1C(F)(F)F + [H] (hydrogen atom)	119.2
C-H	CC(=O)c1[c]scc1C(F)(F)F + [H] (hydrogen atom)	117.6
C-C	CC(=O)c1[c]csc1 + F[C](F)F	109.2
C-C	C[C]=O (acetyl radical) + FC(F)(F)c1[c]csc1	98.5
C-H	[CH2]C(=O)c1cscc1C(F)(F)F + [H] (hydrogen atom)	96.2
C-C	[CH3] (methyl radical) + O=[C]c1cscc1C(F)(F)F	84.6

CC(=O)c1cscc1C1CC1

bond	radicals formed	bond dissociation enthalpy (kcal/mol)
C-H	CC(=O)c1cs[c]c1C1CC1 + [H] (hydrogen atom)	117.7
C-H	CC(=O)c1[c]scc1C1CC1 + [H] (hydrogen atom)	116.7
C-C	CC(=O)c1[c]csc1 + [CH]1CC1	114.3
C-H	CC(=O)c1cscc1C1[CH]C1 + [H] (hydrogen atom)	108.4
C-C	C[C]=O (acetyl radical) + [c]1cscc1C1CC1	99.7
C-H	CC(=O)c1cscc1[C]1CC1 + [H] (hydrogen atom)	99.0
C-H	[CH2]C(=O)c1cscc1C1CC1 + [H] (hydrogen atom)	97.0
C-C	[CH3] (methyl radical) + O=[C]c1cscc1C1CC1	84.2